Calculated enthalpies of isomers (gas phase, 298.15 K)

**C12H15NOS (±0.2 kcal/mol)**

{"isomer": "C=C[C@@H](Oc1ccccc1)S/C=C\\CN", "relative_enthalpy_kcal_per_mol": 0.0}
{"isomer": "C=C[C@@H](Oc1ccccc1)S/C=C/CN", "relative_enthalpy_kcal_per_mol": 1.5}

**C13H8N2 (±0.7 kcal/mol)**

{"isomer": "C#Cc1cc2ccccc2c2[nH]ncc12", "relative_enthalpy_kcal_per_mol": 0.0}
{"isomer": "C#Cc1ccc(-c2ccc(C#N)cc2)[nH]1", "relative_enthalpy_kcal_per_mol": 6.3}

**C8H17N3O3S2 (±0.3 kcal/mol)**

{"isomer": "O=S(=O)(N[C@@H]1NCCCS1)[C@@H]1NCCCO1", "relative_enthalpy_kcal_per_mol": 0.0}
{"isomer": "O=S(=O)(N[C@@H]1NCCCS1)[C@H]1NCCCO1", "relative_enthalpy_kcal_per_mol": 4.5}

**C5H5N5O5 (±0.2 kcal/mol)**

{"isomer": "O=C(/C=N/O)N(O)c1nnc(/C=N/O)o1", "relative_enthalpy_kcal_per_mol": 0.0}
{"isomer": "O=C(/C=N/O)N(O)c1nnc(/C=N\\O)o1", "relative_enthalpy_kcal_per_mol": 1.1}
{"isomer": "O=C(/C=N\\O)N(O)c1nnc(/C=N/O)o1", "relative_enthalpy_kcal_per_mol": 1.5}
{"isomer": "O=C(/C=N\\O)N(O)c1nnc(/C=N\\O)o1", "relative_enthalpy_kcal_per_mol": 3.4}